**Bonds broken and formed, calculated (gas phase, 298.15 K, bond dissociation enthalpies in kJ/mol, ±1.7 kJ/mol)**

CN=C(C)N + [H][H] → CN=CN + C
Broken: C-C in CN=C(C)N 380.7, H-H in [H][H] 435.4
Formed: C-H in CN=CN 413.7, C-H in C 438.0
ΔH = 816.1 - 851.7 = -35.6 kJ/mol